**Computed geometry (isolated molecules, Å, at the energy minimum)**

13
C5H5NO2
H 0.0757 0.3818 -1.4217
C -1.5332 -0.4157 -0.3066
C -0.7206 1.8751 -0.2124
H 0.3521 -0.0856 1.5817
O 1.3035 -1.6883 -0.9558
C -0.3023 0.4862 -0.4007
N -1.0756 2.9628 -0.0460
O -1.5938 -1.3481 0.4475
H -2.3635 -0.1532 -0.9796
H 2.0985 -1.6917 0.8881
H 1.5446 0.8296 0.6741
C 0.7732 0.0615 0.5873
C 1.4415 -1.2143 0.1441

Structure: N#C[C@H](C=O)CC=O

22
C6H10N2O3S
N -0.5311 -0.4529 0.9490
C -0.7230 -0.5956 -2.2333
H 0.1151 -0.0382 -1.8240
C 2.5086 1.7348 -0.7772
H 0.2695 -0.8968 1.3733
O -2.2205 -2.6684 -1.7046
C -1.5777 -1.2252 0.3608
N 1.4524 0.7007 2.3226
H 0.5461 2.5261 1.6229
H -2.4406 -0.5924 0.1680
C 1.7461 1.6608 0.1520
O 0.1493 -2.6807 -0.9460
H 3.1818 1.8116 -1.5949
C 0.8313 1.5264 1.2868
H -1.8596 -2.0718 0.9847
H 1.0295 0.8900 3.2216
O -1.3089 1.5444 0.1890
S -1.0757 -1.9750 -1.1917
H -1.6089 0.0270 -2.3128
C -0.4609 0.8851 0.7578
H 2.4370 0.9148 2.3936
H -0.4599 -1.0248 -3.1977

Structure: C#C[C@H](N)C(=O)NCS(C)(=O)=O

27
C12H13ClO
C 2.1744 0.5655 1.0837
H 2.7470 0.2710 0.2138
C -1.3238 -2.0757 -2.4204
H -0.0745 2.5268 -0.4548
H -0.6751 2.1681 1.9326
H 0.1490 1.6011 4.1996
C 1.9028 0.6185 3.4613
H -1.2869 0.1848 -2.7230
H -1.6888 -2.3143 -4.4846
C 0.9795 1.2617 0.9135
H 1.3026 1.7093 -1.1535
C -2.0562 -1.9665 -3.5302
O -0.8815 0.9353 -2.2722
H -3.0507 -1.5377 -3.5046
Cl 2.4802 0.2235 5.0463
C -0.4466 0.5383 -1.0410
C 2.6440 0.2400 2.3507
C 0.2564 1.6292 2.0469
H -0.3972 -0.8148 0.5265
H -0.3301 -2.5068 -2.4779
C 0.4682 1.5785 -0.4613
H -2.7670 -1.1799 -1.1433
H -1.8370 -2.4634 -0.3980
C 0.7090 1.3129 3.3223
C -0.8087 -0.6060 -0.4492
H 3.5720 -0.2967 2.4799
C -1.7611 -1.6026 -1.0632

Structure: C=CC/C=C(\O)Cc1ccc(Cl)cc1

24
C10H10ClF3
F -1.2307 -3.5153 2.2248
H 1.4510 1.7103 -2.4085
C 0.1665 3.8522 -1.3316
H 0.1788 -1.3864 2.1330
C 0.6196 0.0764 -1.3016
C -0.4074 -1.7688 0.0817
C 0.0626 -3.4778 1.8721
C -0.2756 -0.3243 -0.3138
C 0.3951 -2.0957 1.3367
Cl 2.1405 -2.0031 1.0235
H -1.4530 -2.0011 0.2894
H -0.0733 -2.4229 -0.7226
C 0.7504 1.4193 -1.6366
C -0.0050 2.3983 -0.9937
H -0.7530 4.4075 -1.1566
H -1.7560 0.3573 1.0832
H 0.9469 4.3005 -0.7154
C -1.0406 0.6507 0.3243
F 0.7762 -3.7852 2.9515
H 0.4531 3.9823 -2.3734
H 1.2190 -0.6662 -1.8116
F 0.2580 -4.4324 0.9636
H -1.5161 2.7322 0.4924
C -0.9069 1.9923 -0.0106

Structure: Cc1ccc(C[C@H](Cl)C(F)(F)F)cc1

30
C12H15NO2
H -4.1817 -2.3421 0.8921
C -1.2759 -0.8468 -0.2112
O 0.5910 -1.0122 1.2758
H -2.5951 -0.4844 1.4717
C -2.2509 -2.5892 -1.7106
H 4.4118 1.5180 2.1803
H -1.7946 -2.0567 1.4772
H -1.7303 -0.0398 -0.7973
H -0.3158 -1.6884 -1.9708
C 0.0046 -0.3547 0.4368
H -4.0183 -1.1752 -0.4302
H 4.7948 3.6543 0.9923
H -0.4318 -2.7827 -0.5880
H -0.1461 1.2943 -0.7203
C -0.9611 -2.0136 -1.1519
C 2.5514 1.1070 1.2187
N 0.4384 0.8567 -0.0301
O -3.1232 -3.0131 -0.6816
H -2.0543 -3.4652 -2.3246
C 3.9068 3.0719 0.7942
C 1.6148 1.5588 0.2888
H 1.0997 3.1139 -1.1025
C -3.4877 -1.9354 0.1602
C -2.2783 -1.3165 0.8398
C 3.6888 1.8722 1.4591
C 2.9671 3.5165 -0.1303
H 3.1186 4.4470 -0.6585
C 1.8290 2.7662 -0.3808
H -2.7569 -1.8383 -2.3334
H 2.3853 0.1775 1.7351

Structure: O=C(Nc1ccccc1)C1CCOCC1

14
C3H8OS2
H -0.6094 -1.9870 1.1264
S -0.8619 -0.7643 -1.7439
C -0.5498 1.0083 -1.9351
C 0.2650 -1.3514 0.9984
H 1.4335 0.7646 0.4182
H 0.3723 1.1670 -2.4868
H 1.1049 -1.7850 1.5440
O 1.0951 0.9166 1.3069
H -0.9003 0.4446 0.9703
C -0.0123 0.0579 1.4803
H -1.3876 1.3981 -2.5118
H -0.2253 0.0380 2.5483
S 0.7852 -1.4181 -0.7425
H -0.5092 1.5107 -0.9727

Structure: CSSCCO